Isomers, calculated (gas phase, 298.15 K, from a machine-learned potential, ±0.3 kcal/mol)

C17H32O

| isomer | ΔH relative to the lowest isomer listed (kcal/mol) |
| --- | --- |
| CC(C)(C)[C@H]1CCC[C@H]2C[C@@H](CCO)CC[C@@H]2C1 | 0.0 |
| CC(C)(C)[C@H]1CCC[C@@H]2C[C@H](CCO)CC[C@H]2C1 | 0.0 |
| CC(C)(C)[C@H]1CCC[C@H]2C[C@H](CCO)CC[C@@H]2C1 | 3.8 |
| CC(C)(C)[C@H]1CCC[C@H]2C[C@@H](CCO)CC[C@H]2C1 | 4.3 |

C10H10O3S

| isomer | ΔH relative to the lowest isomer listed (kcal/mol) |
| --- | --- |
| CS(=O)(=O)c1cccc(/C=C/C=O)c1 | 0.0 |
| CS(=O)(=O)c1cccc(/C=C\C=O)c1 | 3.8 |